Calculated positions (Å), relaxed molecules. Atoms in no particular order

23
C8H13BrO
C 0.956 2.415 0.811
C -0.768 -2.272 0.734
H -1.168 1.302 -1.281
C -2.202 -2.094 0.500
H -0.907 3.005 -0.909
H -0.041 2.235 -2.246
Br 1.549 -1.388 2.062
C -0.415 2.090 -1.231
H -0.304 -3.210 0.445
H 2.388 0.441 -0.015
O -1.694 -2.379 1.805
H 1.762 2.133 1.475
C 0.705 1.721 -0.302
C 1.525 0.517 -0.676
C 0.730 -0.789 -0.617
H -0.410 -0.217 1.137
H 1.902 0.639 -1.694
H -2.773 -2.891 0.044
H 1.367 -1.622 -0.916
C 0.130 -1.077 0.747
H -2.594 -1.091 0.376
H 0.362 3.278 1.081
H -0.101 -0.751 -1.328

Bonds of each atom but hydrogen, with their lengths:
C1: H12 1.082, C13 1.335, H22 1.082
C2: C4 1.464, H9 1.086, O11 1.420, C20 1.495
C4: C2 1.464, O11 1.429, H18 1.081, H21 1.084
Br7: C20 1.959
C8: H3 1.091, H5 1.088, H6 1.091, C13 1.501
O11: C2 1.420, C4 1.429
C13: C1 1.335, C8 1.501, C14 1.504
C14: H10 1.090, C13 1.504, C15 1.530, H17 1.092
C15: C14 1.530, H19 1.090, C20 1.518, H23 1.094
C20: C2 1.495, Br7 1.959, C15 1.518, H16 1.088

Double bond: C1=C13

C20 [C@H]: H16, Br7, C2 anticlockwise seen from C15

SMILES: C=C(C)CC[C@H](Br)[C@@H]1CO1

Atoms in the order of the SMILES: C1, C13, C8, C14, C15, C20, Br7, C2, C4, O11

---

28
C9H16O2S
C 0.635 -1.079 -0.133
H -1.219 1.236 0.077
C -0.464 1.900 -0.332
H -0.670 2.914 0.012
S -1.568 -3.359 -0.914
C -0.523 -1.389 0.699
O 2.332 0.094 -1.208
C 1.047 1.524 1.655
H 0.335 0.848 2.115
H -1.684 -3.002 1.468
C -2.940 -2.200 -1.056
H -3.624 -2.314 -0.218
H 1.904 2.551 -1.527
H 2.959 2.292 -0.139
O -1.186 -0.595 1.348
C -0.930 -2.853 0.699
C 0.943 1.497 0.126
H 0.839 2.537 2.003
H -3.457 -2.444 -1.980
H 2.057 1.259 1.971
H 2.484 -0.807 -1.511
H 1.046 -1.945 -0.644
H -2.586 -1.172 -1.103
C 1.257 0.100 -0.382
H 1.672 3.498 -0.055
C 1.938 2.514 -0.440
H -0.526 1.892 -1.420
H -0.073 -3.499 0.892

Bonds of each atom but hydrogen, with their lengths:
C1: C6 1.459, H22 1.086, C24 1.356
C3: H2 1.085, H4 1.090, C17 1.534, H27 1.090
S5: C11 1.802, C16 1.807
C6: C1 1.459, O15 1.221, C16 1.520
O7: H21 0.963, C24 1.356
C8: H9 1.084, C17 1.533, H18 1.091, H20 1.091
C11: S5 1.802, H12 1.088, H19 1.087, H23 1.088
O15: C6 1.221
C16: S5 1.807, C6 1.520, H10 1.087, H28 1.090
C17: C3 1.534, C8 1.533, C24 1.519, C26 1.531
C24: C1 1.356, O7 1.356, C17 1.519
C26: H13 1.088, H14 1.087, C17 1.531, H25 1.090

Double bonds: C1=C24, C6=O15

C1=C24 E: C6 and O7 on opposite sides

SMILES: CSCC(=O)/C=C(/O)C(C)(C)C

Atoms in the order of the SMILES: C11, S5, C16, C6, O15, C1, C24, O7, C17, C8, C3, C26